Conformers (computed, gas phase, atoms numbered as in the SMILES, hydrogens last, from a machine-learned potential, ±0.4 kJ/mol)

CN(C)[C@@H]1CCCSC[C@H]1Sc1nnn[nH]1

| conformer | shape | ΔE (kJ/mol) |
| --- | --- | --- |
| 1 | C1-N2-C4-C5 -80°; C9-C10-S11-C12 -139°; C10-S11-C12-N13 135°; hydrogen bond N16-H···N2 1.86 Å | 0.00 |
| 2 | C1-N2-C4-C5 46°; C9-C10-S11-C12 -143°; C10-S11-C12-N13 138°; hydrogen bond N16-H···N2 1.86 Å | 3.41 |
| 3 | C1-N2-C4-C5 -77°; C9-C10-S11-C12 -143°; C10-S11-C12-N13 135°; hydrogen bond N16-H···N2 1.87 Å | 4.45 |
| 4 | C1-N2-C4-C5 -78°; C9-C10-S11-C12 -151°; C10-S11-C12-N13 45° | 4.57 |
| 5 | C1-N2-C4-C5 45°; C9-C10-S11-C12 62°; C10-S11-C12-N13 4° | 4.68 |

CN(C)[C@@H]1CCCc2c(B(O)O)nnnc21

| conformer | shape | ΔE (kJ/mol) |
| --- | --- | --- |
| 1 | C1-N2-C4-C5 -178°; C8-C9-B10-O11 1°; C9-B10-O11-H30 180°; C9-B10-O12-H31 0°; hydrogen bond O12-H···N13 2.15 Å | 0.00 |
| 2 | C1-N2-C4-C5 -148°; C8-C9-B10-O11 -1°; C9-B10-O11-H30 -179°; C9-B10-O12-H31 0°; hydrogen bond O12-H···N13 2.15 Å | 0.78 |
| 3 | C1-N2-C4-C5 -135°; C8-C9-B10-O11 2°; C9-B10-O11-H30 180°; C9-B10-O12-H31 0°; hydrogen bond O12-H···N13 2.14 Å | 8.18 |

CN(C)[C@@H]1CCCc2ccncc21

| conformer | shape | ΔE (kJ/mol) |
| --- | --- | --- |
| 1 | C1-N2-C4-C5 -69° | 0.00 |
| 2 | C1-N2-C4-C5 179° | 4.30 |
| 3 | C1-N2-C4-C5 84° | 11.41 |
| 4 | C1-N2-C4-C5 -40° | 17.12 |
| 5 | C1-N2-C4-C5 -164° | 25.26 |

CN(C)[C@@H]1CCN[C@H]1CO

| conformer | shape | ΔE (kJ/mol) |
| --- | --- | --- |
| 1 | C1-N2-C4-C5 -58°; N7-C8-C9-O10 -57°; C8-C9-O10-H26 45°; hydrogen bond O10-H···N7 2.25 Å | 0.00 |
| 2 | C1-N2-C4-C5 -59°; N7-C8-C9-O10 46°; C8-C9-O10-H26 -53°; hydrogen bond O10-H···N7 2.19 Å | 5.64 |
| 3 | C1-N2-C4-C5 -68°; N7-C8-C9-O10 -55°; C8-C9-O10-H26 69° | 12.29 |
| 4 | C1-N2-C4-C5 -154°; N7-C8-C9-O10 56°; C8-C9-O10-H26 -42°; hydrogen bond O10-H···N7 2.24 Å | 15.94 |

CN(C)[C@@H]1CCNN1

| conformer | shape | ΔE (kJ/mol) |
| --- | --- | --- |
| 1 | C1-N2-C4-C5 69° | 0.00 |
| 2 | C1-N2-C4-C5 -179° | 3.19 |
| 3 | C1-N2-C4-C5 64° | 7.82 |
| 4 | C1-N2-C4-C5 57° | 8.41 |
| 5 | C1-N2-C4-C5 -61° | 15.51 |